# Computed bonds broken and formed (gas phase, 298.15 K, bond dissociation enthalpies in kJ/mol, machine-learned potential, ±2 kJ/mol)

[N-]=[N+]=NCCc1ccc(F)cc1 + water, O -> [N-]=[N+]=NCCO + fluorobenzene, Fc1ccccc1: ΔH 57 kJ/mol
  broken: C-C in [N-]=[N+]=NCCc1ccc(F)cc1 439, O-H in water, O 496
  formed: C-O in [N-]=[N+]=NCCO 402, C-H in fluorobenzene, Fc1ccccc1 476